## Computed conformers (isolated molecules, atoms numbered as in the SMILES, hydrogens last, ±0.004 eV)

### N[C@H](c1ccccc1)C1CCC1

conformer: shape | energy above the lowest (eV)
1: H13-N1-C2-C3 -54°; N1-C2-C3-C4 146°; N1-C2-C9-C10 56° | 0.000
2: H13-N1-C2-C3 -63°; N1-C2-C3-C4 -34°; N1-C2-C9-C10 66° | 0.008
3: H13-N1-C2-C3 -60°; N1-C2-C3-C4 -55°; N1-C2-C9-C10 -56° | 0.037
4: H13-N1-C2-C3 -169°; N1-C2-C3-C4 -34°; N1-C2-C9-C10 174° | 0.091
5: H13-N1-C2-C3 179°; N1-C2-C3-C4 -54°; N1-C2-C9-C10 -55° | 0.094

### N[C@H](c1ccccc1)[N+](=O)[O-]

1: H12-N1-C2-C3 -175°; N1-C2-C3-C4 -174°; N1-C2-N9-O10 36° | 0.000
2: H12-N1-C2-C3 59°; N1-C2-C3-C4 133°; N1-C2-N9-O10 42° | 0.146
3: H12-N1-C2-C3 -23°; N1-C2-C3-C4 -48°; N1-C2-N9-O10 -147° | 0.152

### N[C@H](c1ccccc1)c1ccc(F)cc1

1: H16-N1-C2-C3 -177°; N1-C2-C3-C4 -37°; N1-C2-C9-C10 -144° | 0.000
2: H16-N1-C2-C3 179°; N1-C2-C3-C4 160°; N1-C2-C9-C10 56° | 0.001
3: H16-N1-C2-C3 -55°; N1-C2-C3-C4 -67°; N1-C2-C9-C10 -18° | 0.025
4: H16-N1-C2-C3 -60°; N1-C2-C3-C4 -73°; N1-C2-C9-C10 -12° | 0.026